# Torsional profiles of NCC=S, computed (gas phase, the rest relaxed at each angle, atoms numbered as in the SMILES, hydrogens last, ±0.004 eV)

| N1-C2-C3-S4 angle (degrees) | torsional energy (eV) |
| --- | --- |
| 0 | 0.000 |
| 15 | 0.015 |
| 30 | 0.081 |
| 45 | 0.132 |
| 60 | 0.169 |
| 75 | 0.165 |
| 90 | 0.135 |
| 105 | 0.106 |
| 120 | 0.087 |
| 135 | 0.080 |
| 150 | 0.088 |
| 165 | 0.108 |
| 180 | 0.128 |
| 195 | 0.108 |
| 210 | 0.088 |
| 225 | 0.080 |
| 240 | 0.087 |
| 255 | 0.106 |
| 270 | 0.135 |
| 285 | 0.165 |
| 300 | 0.169 |
| 315 | 0.132 |
| 330 | 0.081 |
| 345 | 0.015 |